Enthalpies of homolysis (calculated, isolated molecules, 298.15 K, ±0.02 eV):

C1CC2COC2CN1

bond: radicals formed | enthalpy of homolysis (eV)
C-H: [CH]1CC2COC2CN1 + [H] | 3.869
C-H: [CH]1CNCC2OCC12 + [H] | 4.123
C-H: C1C[C]2COC2CN1 + [H] | 4.285
C-H: [CH]1OC2CNCCC12 + [H] | 4.121
C-H: C1CC2CO[C]2CN1 + [H] | 4.081
C-H: [CH]1NCCC2COC12 + [H] | 3.757
N-H: C1CC2COC2C[N]1 + [H] | 4.110

C1CC2COCC2CO1

C-H: [CH]1CC2COCC2CO1 + [H] | 4.169
C-H: [CH]1COCC2COCC12 + [H] | 4.339
C-H: C1C[C]2COCC2CO1 + [H] | 4.199
C-H: [CH]1OCC2COCCC12 + [H] | 4.065
C-H: [CH]1OCC2CCOCC12 + [H] | 4.069
C-H: C1CC2COC[C]2CO1 + [H] | 4.252
C-H: [CH]1OCCC2COCC12 + [H] | 4.145

C1CC2COCC2S1

C-H: [CH]1CC2COCC2S1 + [H] | 4.014
C-H: [CH]1CSC2COCC12 + [H] | 4.308
C-H: C1C[C]2COCC2S1 + [H] | 4.296
C-H: [CH]1OCC2SCCC12 + [H] | 4.074
C-H: [CH]1OCC2CCSC12 + [H] | 4.056
C-H: C1CC2COC[C]2S1 + [H] | 4.147

C1CC2COCCC2N1

C-H: [CH]1CC2COCCC2N1 + [H] | 3.927
C-H: [CH]1CNC2CCOCC12 + [H] | 4.233
C-H: C1C[C]2COCCC2N1 + [H] | 4.246
C-H: [CH]1OCCC2NCCC12 + [H] | 4.176
C-H: [CH]1CC2NCCC2CO1 + [H] | 4.186
C-H: [CH]1COCC2CCNC12 + [H] | 4.358
C-H: C1CC2COCC[C]2N1 + [H] | 3.954
N-H: C1CC2COCCC2[N]1 + [H] | 3.992

C1CC2COCNC2C1

C-H: [CH]1CC2COCNC2C1 + [H] | 4.189
C-H: [CH]1CCC2NCOCC12 + [H] | 4.107
C-H: C1C[C]2COCNC2C1 + [H] | 4.143
C-H: [CH]1OCNC2CCCC12 + [H] | 4.102
C-H: [CH]1NC2CCCC2CO1 + [H] | 3.985
N-H: C1CC2COC[N]C2C1 + [H] | 4.148
C-H: C1C[C]2NCOCC2C1 + [H] | 4.008
C-H: [CH]1CCC2COCNC12 + [H] | 4.138

C1CC2COCOC2C1

C-H: [CH]1CC2COCOC2C1 + [H] | 4.188
C-H: [CH]1CCC2OCOCC12 + [H] | 4.215
C-H: C1C[C]2COCOC2C1 + [H] | 4.260
C-H: [CH]1OCOC2CCCC12 + [H] | 4.168
C-H: [CH]1OCC2CCCC2O1 + [H] | 4.164
C-H: C1C[C]2OCOCC2C1 + [H] | 4.196
C-H: [CH]1CCC2COCOC12 + [H] | 4.259